Bonds broken and formed, computed (gas phase, 298.15 K, bond dissociation enthalpies in kcal/mol, ±0.6 kcal/mol)

O=C1CC(Cc2ccccc2)CN1C1CC1 + N → Nc1ccccc1 + CC1CC(=O)N(C2CC2)C1; broken C-C in O=C1CC(Cc2ccccc2)CN1C1CC1 103.6, N-H in N 107.2; formed C-N in Nc1ccccc1 103.9, C-H in CC1CC(=O)N(C2CC2)C1 101.7; ΔH 210.8 - 205.6 = 5.2 kcal/mol

O=CN1CC(c2ccccc2)CC1=O + ClCl → Clc1ccccc1 + O=CN1CC(Cl)CC1=O; broken C-C in O=CN1CC(c2ccccc2)CC1=O 100.6, Cl-Cl in ClCl 57.8; formed C-Cl in Clc1ccccc1 96.9, C-Cl in O=CN1CC(Cl)CC1=O 81.6; ΔH 158.4 - 178.5 = -20.1 kcal/mol